Distorted molecules, computed positions (Å), relaxed positions (Å), forces (eV/Å, ±0.009) and work on the way back, half of force times distance (eV). Atoms in the order of the SMILES, hydrogens last

## CO[C@@](O)(C[C@H]1CO1)[C@H]1CO1

atom x y z x0 y0 z0 Fx Fy Fz work
C1 1.263 -2.216 -0.227 1.263 -2.216 -0.227 0.170 -0.146 -0.143 0.000
O2 0.743 -1.021 -0.790 0.743 -1.021 -0.790 0.930 -1.822 0.394 0.000
C3 -0.127 -0.306 0.064 -0.127 -0.306 0.064 1.194 -1.443 -0.303 0.000
O4 0.470 -0.008 1.290 0.470 -0.008 1.290 -0.245 0.229 -0.372 0.000
C5 -0.302 0.786 -0.888 -0.499 0.963 -0.697 -6.184 5.090 6.330 1.664
C6 0.714 1.756 -1.084 0.714 1.756 -1.084 2.947 0.051 -1.764 0.000
C7 0.791 3.193 -0.837 0.791 3.193 -0.837 -0.418 -0.151 0.109 0.000
O8 1.485 2.279 0.020 1.485 2.279 0.020 -0.256 -0.196 0.014 0.000
C9 -1.371 -1.132 0.326 -1.371 -1.132 0.326 -0.141 0.325 -0.172 0.000
C10 -1.701 -1.663 1.644 -1.701 -1.663 1.644 0.017 0.059 0.016 0.000
O11 -2.371 -0.509 1.124 -2.371 -0.509 1.124 0.010 -0.081 0.024 0.000
H12 0.475 -2.948 -0.043 0.475 -2.948 -0.043 -0.013 -0.004 -0.003 0.000
H13 1.958 -2.618 -0.958 1.958 -2.618 -0.958 0.028 -0.051 0.023 0.000
H14 1.787 -2.011 0.705 1.787 -2.011 0.705 0.000 0.008 0.004 0.000
H15 0.966 0.814 1.186 0.966 0.814 1.186 -0.003 0.053 0.012 0.000
H16 -1.049 0.685 -1.598 -1.049 0.685 -1.598 -0.677 -0.762 -1.954 0.000
H17 -1.158 1.549 -0.057 -1.158 1.549 -0.057 1.783 -1.719 -1.925 0.000
H18 1.334 1.334 -1.864 1.334 1.334 -1.864 0.861 0.656 -0.255 0.000
H19 1.438 3.809 -1.447 1.438 3.809 -1.447 -0.007 -0.053 -0.054 0.000
H20 -0.053 3.692 -0.378 -0.053 3.692 -0.378 -0.023 -0.035 0.025 0.000
H21 -1.749 -1.635 -0.559 -1.749 -1.635 -0.559 0.009 -0.003 0.005 0.000
H22 -1.029 -1.459 2.465 -1.029 -1.459 2.465 -0.002 0.001 0.007 0.000
H23 -2.317 -2.550 1.713 -2.317 -2.550 1.713 0.023 -0.006 -0.018 0.000

Sum of the work: 1.664 eV. Energy above the relaxed shape: 2.086 eV

## COCC(=O)/N=C\CCO

atom x y z x0 y0 z0 Fx Fy Fz work
C1 -1.163 -1.876 1.467 -1.097 -1.904 1.616 2.865 0.577 9.455 0.791
O2 -0.217 -1.668 0.608 -0.258 -1.678 0.494 -3.469 -1.289 -6.180 0.430
C3 0.993 -1.484 0.910 1.045 -1.280 0.844 3.856 4.795 7.428 0.344
C4 1.310 0.209 1.183 1.217 0.213 1.101 -7.679 -4.433 -2.340 0.444
O5 2.382 0.509 1.412 2.307 0.678 1.339 5.162 3.001 1.430 0.008
N6 0.044 0.884 1.025 0.035 0.952 1.146 2.034 -0.944 4.914 0.256
C7 -0.381 1.709 0.216 -0.357 1.685 0.187 -0.465 -0.531 -2.207 0.033
C8 0.314 1.701 -1.107 0.281 1.836 -1.158 -6.399 4.010 -1.406 0.412
C9 -0.480 0.788 -2.178 -0.414 0.939 -2.187 3.209 3.751 0.919 0.385
O10 0.145 -0.486 -2.042 -0.101 -0.423 -2.014 -4.696 0.365 3.534 0.639
H11 -2.090 -2.198 1.261 -2.051 -2.248 1.229 -2.895 -1.099 -2.173 0.006
H12 -1.277 -0.865 2.149 -1.241 -0.990 2.190 0.037 -2.431 -1.162 0.129
H13 -0.653 -2.783 2.231 -0.667 -2.677 2.256 -1.821 2.324 -1.357 0.119
H14 1.476 -1.804 1.944 1.402 -1.816 1.728 -1.240 -0.488 -2.285 0.296
H15 1.578 -1.400 0.123 1.698 -1.525 0.008 3.018 -1.302 -3.757 0.478
H16 -1.427 2.198 0.364 -1.290 2.225 0.345 1.852 -0.726 -0.381 0.121
H17 1.326 1.589 -1.177 1.338 1.580 -1.118 2.483 -0.441 0.274 0.025
H18 -0.056 2.750 -1.403 0.185 2.877 -1.473 1.356 -0.859 -0.557 0.128
H19 -0.096 1.298 -2.993 -0.062 1.206 -3.182 1.240 0.065 -2.443 0.249
H20 -1.472 1.299 -2.285 -1.495 1.107 -2.163 -0.740 -2.426 0.889 0.296
H21 -0.349 -0.535 -1.089 -0.477 -0.758 -1.189 2.293 -1.921 -2.596 0.197

Sum of the work: 5.785 eV. Energy above the relaxed shape: 6.183 eV